A relaxed molecule: computed positions (Å); atoms in no particular order

atom x y z
C1 1.479 0.033 -2.007
H2 -2.346 0.309 0.105
H3 1.659 1.521 -0.461
H4 0.468 0.659 2.013
H5 -2.327 0.898 5.412
H6 0.930 -2.756 -3.438
C7 -0.352 0.551 1.322
C8 -2.127 0.796 4.374
C9 1.197 -1.437 -2.148
C10 -1.907 0.675 3.195
O11 1.098 -2.217 -1.238
O12 1.092 -1.805 -3.439
C13 -1.627 0.536 1.799
H14 1.949 -0.119 0.094
C15 1.330 0.484 -0.571
H16 0.806 0.573 -2.669
H17 2.495 0.207 -2.365
C18 -0.101 0.415 -0.095
O19 -1.021 0.275 -0.910
O20 -2.697 0.398 1.027

SMILES: C#C/C(O)=C/C(=O)CCC(=O)O